Proton affinities, calculated (gas phase, 298.15 K, from a machine-learned potential, ±2 kJ/mol):

CC1CCCC([N+](=O)[O-])N1

| ion formed | atom | proton affinity (kJ/mol) |
| --- | --- | --- |
| CC1CCCC([N+](=O)[O-])[NH2+]1 | N | 888.3 |

CC1CCCC(c2ccccc2)N1

| ion formed | atom | proton affinity (kJ/mol) |
| --- | --- | --- |
| CC1CCCC(c2ccccc2)[NH2+]1 | N | 972.7 |